Conformers, calculated (isolated molecules, atoms numbered as in the SMILES, hydrogens last, ±0.4 kJ/mol)

CCOC(=O)c1cccc(C#N)c1

conformer,shape,ΔE (kJ/mol)
1,C1-C2-O3-C4 180°; C2-O3-C4-O5 0°; O3-C4-C6-C7 -180°,0.0
2,C1-C2-O3-C4 180°; C2-O3-C4-O5 0°; O3-C4-C6-C7 0°,1.1
3,C1-C2-O3-C4 83°; C2-O3-C4-O5 1°; O3-C4-C6-C7 2°,1.6

CC(=O)N[C@@H]1CCC[C@H](C(C)C)O1

conformer,shape,ΔE (kJ/mol)
1,C1-C2-N4-C5 -169°; C2-N4-C5-C6 -151°; C8-C9-C10-C11 180°; N4 on C5 equatorial; C10 on C9 equatorial,0.0
2,C1-C2-N4-C5 -174°; C2-N4-C5-C6 -149°; C8-C9-C10-C11 -64°; N4 on C5 equatorial; C10 on C9 equatorial,1.6
3,C1-C2-N4-C5 18°; C2-N4-C5-C6 -169°; C8-C9-C10-C11 58°; N4 on C5 equatorial; C10 on C9 equatorial,1.8
4,C1-C2-N4-C5 -176°; C2-N4-C5-C6 -83°; C8-C9-C10-C11 180°; N4 on C5 equatorial; C10 on C9 equatorial,2.5
5,C1-C2-N4-C5 -172°; C2-N4-C5-C6 -96°; C8-C9-C10-C11 68°; N4 on C5 equatorial; C10 on C9 equatorial,4.8

C/N=C(/CC=O)c1ccc(C)cc1

conformer,shape,ΔE (kJ/mol)
1,N2-C3-C4-C5 77°; C3-C4-C5-O6 121°; N2-C3-C7-C8 50°,0.0
2,N2-C3-C4-C5 77°; C3-C4-C5-O6 120°; N2-C3-C7-C8 50°,0.1
3,N2-C3-C4-C5 8°; C3-C4-C5-O6 -124°; N2-C3-C7-C8 123°,1.2
4,N2-C3-C4-C5 93°; C3-C4-C5-O6 122°; N2-C3-C7-C8 -58°,2.5

CONC(=S)NB(O)O

conformer,shape,ΔE (kJ/mol)
1,C1-O2-N3-C4 -121°; O2-N3-C4-S5 -163°; N3-C4-N6-B7 175°; C4-N6-B7-O8 -1°; N6-B7-O8-H15 1°,0.0
2,C1-O2-N3-C4 -96°; O2-N3-C4-S5 19°; N3-C4-N6-B7 11°; C4-N6-B7-O8 178°; N6-B7-O8-H15 -180°; hydrogen bond N3-H···O9 1.97 Å,43.8
3,C1-O2-N3-C4 -122°; O2-N3-C4-S5 -161°; N3-C4-N6-B7 172°; C4-N6-B7-O8 175°; N6-B7-O8-H15 179°; hydrogen bond N6-H···O2 2.06 Å,50.7

O=C(NC(F)(F)[C@@H](CB(O)O)c1nnon1)c1cccs1

conformer,shape,ΔE (kJ/mol)
1,O1-C2-N3-C4 -18°; C2-N3-C4-F5 -174°; N3-C4-C7-C8 59°; C4-C7-C8-B9 -73°; C7-C8-B9-O10 153°; hydrogen bond O11-H···O1 2.08 Å,0.0
2,O1-C2-N3-C4 13°; C2-N3-C4-F5 36°; N3-C4-C7-C8 63°; C4-C7-C8-B9 73°; C7-C8-B9-O10 95°; hydrogen bond O11-H···O1 1.85 Å,6.4
3,O1-C2-N3-C4 -4°; C2-N3-C4-F5 -174°; N3-C4-C7-C8 66°; C4-C7-C8-B9 -61°; C7-C8-B9-O10 125°,6.6
4,O1-C2-N3-C4 18°; C2-N3-C4-F5 32°; N3-C4-C7-C8 56°; C4-C7-C8-B9 -82°; C7-C8-B9-O10 131°; hydrogen bond O10-H···O1 2.18 Å,11.8
5,O1-C2-N3-C4 9°; C2-N3-C4-F5 56°; N3-C4-C7-C8 178°; C4-C7-C8-B9 -171°; C7-C8-B9-O10 15°; hydrogen bond N3-H···N13 2.15 Å,15.2

NC(=O)[C@@H]1CSCC[C@H]1C#CF

conformer,shape,ΔE (kJ/mol)
1,H13-N1-C2-O3 167°; N1-C2-C4-C5 -117°; C2 on C4 equatorial; C10 on C9 equatorial,0.0
2,H13-N1-C2-O3 -158°; N1-C2-C4-C5 10°; C2 on C4 axial; C10 on C9 axial,0.7
3,H13-N1-C2-O3 -158°; N1-C2-C4-C5 114°; C2 on C4 equatorial; C10 on C9 equatorial,8.0
4,H13-N1-C2-O3 9°; N1-C2-C4-C5 -165°,19.5